## Isomers, computed (isolated molecules, 298.15 K)

### C8H16N4O2Si (±0.011 eV)

| isomer | enthalpy above the lowest of these (eV) |
| --- | --- |
| C[Si](C)(C)/C=C/N(O)c1nonc1CN | 0.000 |
| C[Si](C)(C)/C=C\N(O)c1nonc1CN | 0.087 |

### C14H17NO3 (±0.03 eV)

| isomer | enthalpy above the lowest of these (eV) |
| --- | --- |
| CC(C)(C)COC(=O)OCc1ccc(C#N)cc1 | 0.000 |
| C[C@H](Cc1ccc(C#N)cc1)OC(=O)CCCO | 0.107 |
| C[C@H](CCCO)OC(=O)Cc1ccc(C#N)cc1 | 0.219 |
| COCC[C@H](C)OC(=O)Cc1ccc(C#N)cc1 | 0.556 |
| CC(C)[C@H]1CC[C@H](c2ccc([N+](=O)[O-])cc2)C1=O | 2.703 |
| O=CC[C@H](Cc1ccc([N+](=O)[O-])cc1)C1CCC1 | 3.868 |

### C6H9NO (±0.016 eV)

| isomer | enthalpy above the lowest of these (eV) |
| --- | --- |
| OCCc1cc[nH]c1 | 0.000 |
| C=C/C=C/NC(C)=O | 0.073 |
| COc1ccc(C)[nH]1 | 0.283 |
| C=CCC[C@H](O)C#N | 0.661 |
| C=CCC1=NOCC1 | 1.943 |

### C12H6F3N3O4 (±0.04 eV)

| isomer | enthalpy above the lowest of these (eV) |
| --- | --- |
| O=Cc1cccc(C(=O)C(F)(F)F)c1OC(=O)c1cn[nH]n1 | 0.000 |
| Cc1c(C#Cc2nnon2)ccc(C(=O)O)c1OC(F)(F)F | 2.225 |